Deprotonation enthalpies, computed (isolated molecules, 298.15 K, ±2 kJ/mol):

COC(=O)CC(=NCc1ccc(C)cc1)OC

| ion formed | atom | deprotonation enthalpy (kJ/mol) |
| --- | --- | --- |
| COC(=O)[CH-]C(=NCc1ccc(C)cc1)OC | C | 1467 |

COC(=O)CC(=NCc1ccco1)OC

| ion formed | atom | deprotonation enthalpy (kJ/mol) |
| --- | --- | --- |
| COC(=O)[CH-]C(=NCc1ccco1)OC | C | 1452 |

COC(=O)CN=C(C)OC

| ion formed | atom | deprotonation enthalpy (kJ/mol) |
| --- | --- | --- |
| COC(=O)[CH-]N=C(C)OC | C | 1521 |

COC(=O)CN=C(CC1CC1)OC

| ion formed | atom | deprotonation enthalpy (kJ/mol) |
| --- | --- | --- |
| COC(=O)[CH-]N=C(CC1CC1)OC | C | 1515 |

COC(=O)CN=C(CN)OC

| ion formed | atom | deprotonation enthalpy (kJ/mol) |
| --- | --- | --- |
| COC(=O)[CH-]N=C(CN)OC | C | 1505 |
| COC(=O)CN=C(C[NH-])OC | N | 1621 |

COC(=O)CN=C(C[Si](C)(C)C)OC

| ion formed | atom | deprotonation enthalpy (kJ/mol) |
| --- | --- | --- |
| COC(=O)[CH-]N=C(C[Si](C)(C)C)OC | C | 1504 |

COC(C)=NCB(O)O

| ion formed | atom | deprotonation enthalpy (kJ/mol) |
| --- | --- | --- |
| COC(C)=NCB([O-])O | O | 1490 |